# Conformers (computed, gas phase, atoms numbered as in the SMILES, hydrogens last, ±0.1 kcal/mol)

## C[Si](C)(C)CC[C@H]1CO1

conformer	shape	energy above the lowest (kcal/mol)
1	C1-Si2-C5-C6 -78°; Si2-C5-C6-C7 62°; C5-C6-C7-C8 -154°	0.00
2	C1-Si2-C5-C6 -62°; Si2-C5-C6-C7 178°; C5-C6-C7-C8 -145°	0.16
3	C1-Si2-C5-C6 177°; Si2-C5-C6-C7 180°; C5-C6-C7-C8 93°	0.27
4	C1-Si2-C5-C6 176°; Si2-C5-C6-C7 -171°; C5-C6-C7-C8 -21°	0.65
5	C1-Si2-C5-C6 -168°; Si2-C5-C6-C7 -68°; C5-C6-C7-C8 104°	1.09

## C[Si](C)(C)CCCC(=O)O

conformer	shape	energy above the lowest (kcal/mol)
1	C1-Si2-C5-C6 -61°; Si2-C5-C6-C7 179°; C5-C6-C7-C8 -70°; C6-C7-C8-O9 -16°; C7-C8-O10-H26 178°	0.00
2	C1-Si2-C5-C6 60°; Si2-C5-C6-C7 -180°; C5-C6-C7-C8 180°; C6-C7-C8-O9 -1°; C7-C8-O10-H26 -180°	0.24
3	C1-Si2-C5-C6 63°; Si2-C5-C6-C7 -180°; C5-C6-C7-C8 60°; C6-C7-C8-O9 -123°; C7-C8-O10-H26 180°	0.68
4	C1-Si2-C5-C6 160°; Si2-C5-C6-C7 57°; C5-C6-C7-C8 62°; C6-C7-C8-O9 20°; C7-C8-O10-H26 -178°	1.03

## C[Si](C)(C)CCCc1ccccc1

conformer	shape	energy above the lowest (kcal/mol)
1	C1-Si2-C5-C6 179°; Si2-C5-C6-C7 -180°; C5-C6-C7-C8 -63°; C6-C7-C8-C9 103°	0.00
2	C1-Si2-C5-C6 60°; Si2-C5-C6-C7 -179°; C5-C6-C7-C8 -179°; C6-C7-C8-C9 88°	0.11
3	C1-Si2-C5-C6 162°; Si2-C5-C6-C7 72°; C5-C6-C7-C8 62°; C6-C7-C8-C9 -118°	1.06
4	C1-Si2-C5-C6 -40°; Si2-C5-C6-C7 -63°; C5-C6-C7-C8 -176°; C6-C7-C8-C9 -91°	1.10

## C[Si](C)(C)CCCl

conformer	shape	energy above the lowest (kcal/mol)
1	C1-Si2-C5-C6 60°; Si2-C5-C6-Cl7 -180°	0.00
2	C1-Si2-C5-C6 37°; Si2-C5-C6-Cl7 61°	0.50

## C[Si](C)(C)CCF

conformer	shape	energy above the lowest (kcal/mol)
1	C1-Si2-C5-C6 -60°; Si2-C5-C6-F7 -180°	0.00
2	C1-Si2-C5-C6 161°; Si2-C5-C6-F7 52°	0.29

## C[Si](C)(C)CCO

conformer	shape	energy above the lowest (kcal/mol)
1	C1-Si2-C5-C6 61°; Si2-C5-C6-O7 177°; C5-C6-O7-H21 55°	0.00
2	C1-Si2-C5-C6 -161°; Si2-C5-C6-O7 -53°; C5-C6-O7-H21 -61°	0.06
3	C1-Si2-C5-C6 -60°; Si2-C5-C6-O7 -179°; C5-C6-O7-H21 180°	0.10